## Conformers (calculated, gas phase, atoms numbered as in the SMILES, hydrogens last, ±0.1 kcal/mol)

### COC(=O)[C@H](O)[C@H](O)CC1CCC1

conformer,shape,relative energy (kcal/mol)
1,C1-O2-C3-O4 1°; O2-C3-C5-O6 -176°; C3-C5-O6-H18 -8°; C3-C5-C7-O8 177°; C5-C7-O8-H20 -51°; hydrogen bond O6-H···O4 2.06 Å; hydrogen bond O8-H···O6 2.26 Å,0.00
2,C1-O2-C3-O4 3°; O2-C3-C5-O6 -174°; C3-C5-O6-H18 3°; C3-C5-C7-O8 55°; C5-C7-O8-H20 55°; hydrogen bond O6-H···O4 2.01 Å,0.38
3,C1-O2-C3-O4 0°; O2-C3-C5-O6 177°; C3-C5-O6-H18 5°; C3-C5-C7-O8 -71°; C5-C7-O8-H20 54°; hydrogen bond O6-H···O4 2.02 Å,1.50
4,C1-O2-C3-O4 0°; O2-C3-C5-O6 178°; C3-C5-O6-H18 4°; C3-C5-C7-O8 -70°; C5-C7-O8-H20 53°; hydrogen bond O6-H···O4 2.02 Å,2.10
5,C1-O2-C3-O4 3°; O2-C3-C5-O6 -177°; C3-C5-O6-H18 6°; C3-C5-C7-O8 51°; C5-C7-O8-H20 55°; hydrogen bond O6-H···O4 2.00 Å,2.32

### COC(=O)[C@H](O)[C@@H](O)CC1CCC1

conformer,shape,relative energy (kcal/mol)
1,C1-O2-C3-O4 2°; O2-C3-C5-O6 179°; C3-C5-O6-H18 6°; C3-C5-C7-O8 56°; C5-C7-O8-H20 57°; hydrogen bond O6-H···O4 2.02 Å,0.00
2,C1-O2-C3-O4 2°; O2-C3-C5-O6 178°; C3-C5-O6-H18 7°; C3-C5-C7-O8 59°; C5-C7-O8-H20 55°; hydrogen bond O6-H···O4 2.02 Å,0.61
3,C1-O2-C3-O4 1°; O2-C3-C5-O6 -159°; C3-C5-O6-H18 -22°; C3-C5-C7-O8 172°; C5-C7-O8-H20 -46°; hydrogen bond O6-H···O4 2.10 Å; hydrogen bond O8-H···O6 2.16 Å,1.62
4,C1-O2-C3-O4 1°; O2-C3-C5-O6 32°; C3-C5-O6-H18 -35°; C3-C5-C7-O8 174°; C5-C7-O8-H20 -44°; hydrogen bond O8-H···O6 2.16 Å,2.71
5,C1-O2-C3-O4 1°; O2-C3-C5-O6 -157°; C3-C5-O6-H18 -22°; C3-C5-C7-O8 165°; C5-C7-O8-H20 -43°; hydrogen bond O6-H···O4 2.07 Å; hydrogen bond O8-H···O6 2.09 Å,2.82

### C[C@H]1Cc2c(cnnc2C#N)[C@](F)(C(F)F)[C@H]1NO

conformer,shape,relative energy (kcal/mol)
1,C5-C12-C14-F15 -62°; C12-C17-N18-O19 -65°; C17-N18-O19-H30 -126°,0.00
2,C5-C12-C14-F15 -51°; C12-C17-N18-O19 -153°; C17-N18-O19-H30 -130°,0.62
3,C5-C12-C14-F15 -56°; C12-C17-N18-O19 72°; C17-N18-O19-H30 -127°,1.32
4,C5-C12-C14-F15 -168°; C12-C17-N18-O19 -85°; C17-N18-O19-H30 -124°,2.32
5,C5-C12-C14-F15 62°; C12-C17-N18-O19 73°; C17-N18-O19-H30 -127°,2.32

### C[C@H]1Cc2c(cnnc2C#N)[C@](F)(C(F)F)[C@@H]1NO

conformer,shape,relative energy (kcal/mol)
1,C5-C12-C14-F15 57°; C12-C17-N18-O19 -67°; C17-N18-O19-H30 -125°,0.00
2,C5-C12-C14-F15 -60°; C12-C17-N18-O19 -89°; C17-N18-O19-H30 142°,1.62
3,C5-C12-C14-F15 59°; C12-C17-N18-O19 90°; C17-N18-O19-H30 -108°,1.79
4,C5-C12-C14-F15 61°; C12-C17-N18-O19 150°; C17-N18-O19-H30 127°,2.22
5,C5-C12-C14-F15 -178°; C12-C17-N18-O19 -48°; C17-N18-O19-H30 -126°,3.40